Computed acidities (isolated molecules, 298.15 K, from a machine-learned potential, ±0.02 eV)

**C#CC#CN1CCCO1**

ion formed: atom; deprotonation enthalpy (eV)
- [C-]#CC#CN1CCCO1: C; 15.847

**C#CC#Cc1ncns1**

- [C-]#CC#Cc1ncns1: C; 15.210